## Reaction enthalpies from bond strengths (computed, isolated molecules, 298.15 K, bond dissociation enthalpies in kJ/mol, ±3 kJ/mol)

CN(C)C(NC(=O)c1ccccc1)[N+](=O)[O-] + Cl (hydrogen chloride) → CN(C)C(NC(=O)c1cccc(Cl)c1)[N+](=O)[O-] + [H][H] (hydrogen); broken C-H in CN(C)C(NC(=O)c1ccccc1)[N+](=O)[O-] 472.9, Cl-H in Cl (hydrogen chloride) 431.1; formed C-Cl in CN(C)C(NC(=O)c1cccc(Cl)c1)[N+](=O)[O-] 403.6, H-H in [H][H] (hydrogen) 435.4; ΔH 904.0 - 839.0 = 65.0 kJ/mol

COC(=O)C(C)NC(=O)c1ccccc1 + C (methane) → COC(=O)C(C)C + NC(=O)c1ccccc1 (carbamoylbenzene); broken C-N in COC(=O)C(C)NC(=O)c1ccccc1 371.9, C-H in C (methane) 438.0; formed C-C in COC(=O)C(C)C 344.7, N-H in NC(=O)c1ccccc1 (carbamoylbenzene) 461.9; ΔH 809.9 - 806.6 = 3.3 kJ/mol

COC(=O)C(C=O)NC(=O)c1ccccc1 + N (ammonia) → NC(C=O)NC(=O)c1ccccc1 + COC=O (methyl formate); broken C-C in COC(=O)C(C=O)NC(=O)c1ccccc1 294.8, N-H in N (ammonia) 448.6; formed C-N in NC(C=O)NC(=O)c1ccccc1 293.1, C-H in COC=O (methyl formate) 415.9; ΔH 743.4 - 709.0 = 34.4 kJ/mol